# Effects of one substituent (calculated, gas phase, 298.15 K, from a machine-learned potential, ±2 kJ/mol)

## Bond dissociation enthalpy

| substituent | molecule | product | bond dissociation enthalpy (kJ/mol) |
| --- | --- | --- | --- |
| 2-hydroxyethyl | OCCCc1cccc(F)c1 | OCCCc1c[c]cc(F)c1 + [H] | 471.6 |
| hydroxy | OCc1cccc(F)c1 | OCc1c[c]cc(F)c1 + [H] | 471.9 |
| benzyl | Fc1cccc(CCc2ccccc2)c1 | Fc1c[c]cc(CCc2ccccc2)c1 + [H] | 472.0 |
| amino | NCc1cccc(F)c1 | NCc1c[c]cc(F)c1 + [H] | 472.3 |
| propargyl | C#CCCc1cccc(F)c1 | C#CCCc1c[c]cc(F)c1 + [H] | 472.6 |
| chloromethyl | Fc1cccc(CCCl)c1 | Fc1c[c]cc(CCCl)c1 + [H] | 473.1 |
| carbamoyl | NC(=O)Cc1cccc(F)c1 | NC(=O)Cc1c[c]cc(F)c1 + [H] | 473.3 |
| fluoro | FCc1cccc(F)c1 | FCc1c[c]cc(F)c1 + [H] | 473.4 |

| substituent | molecule | product | bond dissociation enthalpy (kJ/mol) |
| --- | --- | --- | --- |
| isopropyl | CCc1coc(C(C)C)n1 | CCc1[c]oc(C(C)C)n1 + [H] | 506.1 |
| benzyl | CCc1coc(Cc2ccccc2)n1 | CCc1[c]oc(Cc2ccccc2)n1 + [H] | 506.8 |
| ethynyl | C#Cc1nc(CC)co1 | C#Cc1nc(CC)[c]o1 + [H] | 507.2 |
| cyclopropyl | CCc1coc(C2CC2)n1 | CCc1[c]oc(C2CC2)n1 + [H] | 507.6 |
| methylthio | CCc1coc(SC)n1 | CCc1[c]oc(SC)n1 + [H] | 508.6 |
| chloro | CCc1coc(Cl)n1 | CCc1[c]oc(Cl)n1 + [H] | 509.4 |
| mercapto | CCc1coc(S)n1 | CCc1[c]oc(S)n1 + [H] | 509.8 |
| cyano | CCc1coc(C#N)n1 | CCc1[c]oc(C#N)n1 + [H] | 510.1 |

## Hydrogenation of the C=N bond with [H][H]

| substituent | molecule | product | reaction enthalpy (kJ/mol) |
| --- | --- | --- | --- |
| acetamido | C#CCCOC(=N)CNC(C)=O | C#CCCOC(N)CNC(C)=O | -61.3 |
| 2-furyl | C#CCCOC(=N)Cc1ccco1 | C#CCCOC(N)Cc1ccco1 | -56.9 |
| H | C#CCCOC(C)=N | C#CCCOC(C)N | -56.0 |
| propynyl | C#CCCOC(=N)CC#CC | C#CCCOC(N)CC#CC | -54.5 |
| isopropenyl | C#CCCOC(=N)CC(=C)C | C#CCCOC(N)CC(=C)C | -51.9 |
| isopropyl | C#CCCOC(=N)CC(C)C | C#CCCOC(N)CC(C)C | -49.3 |